# Calculated enthalpies of isomers (isolated molecules, 298.15 K)

## C12H20S (±0.2 kcal/mol)

isomer: relative enthalpy (kcal/mol)
C1C[C@H]2CC[C@@H]3CCC[C@H]3S[C@@H]2C1: 0.0
C1C[C@H]2CC[C@H]3CCC[C@@H]3S[C@@H]2C1: 1.2
C1C[C@H]2CC[C@H]3CCC[C@H]3S[C@@H]2C1: 1.3
C1C[C@H]2CC[C@@H]3CCC[C@@H]3S[C@H]2C1: 1.5

## C14H25N3O4 (±0.3 kcal/mol)

CO[C@]1(C(N)=O)C[C@H](N(C)C)[C@@H]2[C@H](C1)OCN2CC(C)=O: 0.0
CO[C@]1(C(N)=O)C[C@@H]2OCN(CC(C)=O)[C@H]2[C@H](N(C)C)C1: 0.2
CO[C@]1(C(N)=O)C[C@H]2OCN(CC(C)=O)[C@H]2[C@@H](N(C)C)C1: 0.4
CO[C@]1(C(N)=O)C[C@H](N(C)C)[C@H]2[C@H](C1)OCN2CC(C)=O: 6.8

## C8H14S (±0.19 kcal/mol)

CC(C)/C=C/[C@H]1C[C@H]1S: 0.0
CC(C)/C=C/[C@H]1C[C@@H]1S: 0.3
CC(C)/C=C\[C@H]1C[C@H]1S: 1.3
CC(C)/C=C\[C@H]1C[C@@H]1S: 1.6

## C8H11F (±0.19 kcal/mol)

CC/C=C/C=C/C=C\F: 0.0
CC/C=C/C=C/C=C/F: 0.5
CC/C=C/C=C\C=C/F: 1.3
CC/C=C/C=C\C=C\F: 1.7

## C13H19N3O3S (±0.9 kcal/mol)

NS(=O)(=O)[C@]12CCN[C@H](O)[C@@]1(Nc1ccccc1)CC2: 0.0
CO[C@]12CCC[C@H]1CC[C@@H]2NS(=O)(=O)c1cccnn1: 26.3
CN(COc1cccnc1)[C@H]1C[C@@H]2[C@H]1C[C@H]2S(N)(=O)=O: 40.7
CO[C@H]1CCN[C@]1(NO)[C@@H](/C=N\O)Sc1ccccc1: 75.2

## C10H14O2Si (±0.6 kcal/mol)

CC(=O)CCO[SiH2]c1ccccc1: 0.0
Cc1ccc(CC(=O)OC[SiH3])cc1: 23.1
C[Si](C)(C)C(=C=O)Cc1ccco1: 23.6
O=C(C[SiH3])[C@H](O)Cc1ccccc1: 26.1
C=CCO[SiH2]c1ccc(OC)cc1: 27.2
Cc1ccc(CC(=O)[C@H](O)[SiH3])cc1: 29.5
C[Si](C)(C)CC(=C=O)c1ccco1: 31.0
Cc1ccc(CO[SiH2][C@H]2CO2)cc1: 32.5
COc1ccc(CC(=O)C[SiH3])cc1: 35.5
COc1ccc(/C=C(\O)C[SiH3])cc1: 44.5
COc1ccc(CO/C=C/[SiH3])cc1: 58.3
COc1ccc(/C=C/OC[SiH3])cc1: 63.0